Tautomers, computed (isolated molecules, 298.15 K, ±0.4 kcal/mol):

| tautomer A | tautomer B | ΔH (A to B) (kcal/mol) | ΔG (A to B) (kcal/mol) | B at equilibrium (%) |
| --- | --- | --- | --- | --- |
| CC(=O)NC1CNC1 | C=C(O)NC1CNC1 | 23.8 | 24.8 | <1 |
| CC(=O)NC1CNC1 | CC(O)=NC1CNC1 | 12.0 | 12.3 | <1 |